# Bonds broken and formed, computed (isolated molecules, 298.15 K, bond dissociation enthalpies in kJ/mol, ±2 kJ/mol)

CCCOc1cccc(C#N)c1 + [H][H] → CCCOc1ccccc1 + C#N; broken C-C in CCCOc1cccc(C#N)c1 560, H-H in [H][H] 435; formed C-H in CCCOc1ccccc1 470, C-H in C#N 528; ΔH 995 - 998 = -3 kJ/mol

CCCOc1cccc(C(N)=O)c1 + Br → CCBr + COc1cccc(C(N)=O)c1; broken C-C in CCCOc1cccc(C(N)=O)c1 370, Br-H in Br 365; formed C-Br in CCBr 296, C-H in COc1cccc(C(N)=O)c1 411; ΔH 735 - 707 = 28 kJ/mol